## Calculated enthalpies of isomers (isolated molecules, 298.15 K)

### C2H3NO2 (±1 kJ/mol)

isomer,enthalpy above the lowest of these (kJ/mol)
[O-][N+]#CCO,296.6
O=C/C=N/O,206.8
NC(=O)C=O,0.0

### C11H16N2O (±3 kJ/mol)

isomer,enthalpy above the lowest of these (kJ/mol)
c1oc(CN[C@H]2CCNC2)c2c1CC2,229.6
c1cc(O[C@]23CCC[C@H]2NCC3)c[nH]1,24.9
c1cc(OC[C@H]2CCCNC2)ccn1,0.0

### C5H13NOSi (±0.8 kJ/mol)

isomer,enthalpy above the lowest of these (kJ/mol)
C/N=C(/[SiH3])CCOC,9.9
C/N=C(\[SiH3])CCOC,0.0

### C11H13NO2 (±1 kJ/mol)

isomer,enthalpy above the lowest of these (kJ/mol)
Nc1ccc(/C=C/OC[C@H]2CO2)cc1,1.4
Nc1ccc(/C=C\OC[C@H]2CO2)cc1,0.0